# Electron affinities of radicals, computed (isolated molecules, 298.15 K, machine-learned potential, ±0.5 kcal/mol)

{"radical": "[O]Cc1ncncn1", "anion": "[O-]Cc1ncncn1", "electron_affinity_kcal_per_mol": 55.5}
{"radical": "CC#CC(C)([O])OC", "anion": "CC#CC(C)([O-])OC", "electron_affinity_kcal_per_mol": 60.9}
{"radical": "O=C[CH]n1cnnn1", "anion": "O=C[CH-]n1cnnn1", "electron_affinity_kcal_per_mol": 67.6}
{"radical": "[O]c1ccnc(C=O)c1", "anion": "O=Cc1cc([O-])ccn1", "electron_affinity_kcal_per_mol": 78.3}